## Geometry (calculated, gas phase, Å, at the energy minimum)

20
C7H8F3NO
N 0.059 -1.677 0.875
C -0.096 1.630 -0.839
H 0.957 1.879 -0.790
H 1.441 -0.230 0.363
C 1.006 -2.498 1.451
H 0.713 -4.590 1.272
C -0.503 0.368 -0.266
F 0.813 3.992 -1.880
H -0.599 -3.789 2.150
F -0.803 3.869 -3.301
C -0.502 3.787 -1.995
C 0.477 -3.802 1.986
H -1.553 0.103 -0.305
H 0.987 -4.028 2.917
C -0.941 2.491 -1.417
H -2.002 2.297 -1.496
C 0.387 -0.459 0.305
O 2.177 -2.192 1.496
H -0.901 -1.973 0.875
F -1.117 4.822 -1.401

Structure: CC(=O)N/C=C/C=C/C(F)(F)F